## Electron affinities of radicals, calculated (isolated molecules, 298.15 K, machine-learned potential, ±0.5 kcal/mol)

radical               anion                  electron affinity (kcal/mol)
[NH]C=CC=CCCO         [NH-]C=CC=CCCO         37.9
NC=CC=CCC[O]          NC=CC=CCC[O-]          52.0
[C]#CCC(C)(C)CO       [C-]#CCC(C)(C)CO       76.7
C#CCC(C)(C)C[O]       C#CCC(C)(C)C[O-]       49.5
[C-]#[N+]CS([CH2])=O  [C-]#[N+]CS([CH2-])=O  53.6